Calculated enthalpies of isomers (gas phase, 298.15 K, ±0.01 eV):

C14H13N

| isomer | relative enthalpy (eV) |
| --- | --- |
| N/C=C\c1cccc(-c2ccccc2)c1 | 0.000 |
| N/C=C/c1cccc(-c2ccccc2)c1 | 0.018 |

C7H13NO3

| isomer | relative enthalpy (eV) |
| --- | --- |
| CO[C@H]1CCCC[C@@H]1[N+](=O)[O-] | 0.000 |
| CO[C@H]1CCCC[C@H]1[N+](=O)[O-] | 0.030 |

C11H16

| isomer | relative enthalpy (eV) |
| --- | --- |
| CC#C[C@H]1CCC=C[C@H]1CC | 0.000 |
| CC#C[C@H]1CCC=C[C@@H]1CC | 0.000 |

C14H19N5O2

| isomer | relative enthalpy (eV) |
| --- | --- |
| C#C[C@]1(C(=O)O)C[C@@H](/C=N/c2cn[nH]c2)CN[C@@H]1N(C)C | 0.000 |
| C#C[C@]1(C(=O)O)C[C@H](/C=N/c2cn[nH]c2)CN[C@H]1N(C)C | 0.106 |
| C#C[C@]1(C(=O)O)C[C@@H](/C=N/c2cn[nH]c2)CN[C@H]1N(C)C | 0.260 |
| C#C[C@]1(C(=O)O)C[C@H](/C=N\c2cn[nH]c2)CN[C@@H]1N(C)C | 0.268 |